Electron affinities of radicals, computed (isolated molecules, 298.15 K, from a machine-learned potential, ±2 kJ/mol)

radical: anion, electron affinity (kJ/mol)
CP(CC(=O)OC[N+](=O)[O-])c1ccc(N[NH])cc1: CP(CC(=O)OC[N+](=O)[O-])c1ccc(N[NH-])cc1, 125.7
CP(CC(=O)OC[N+](=O)[O-])c1ccc([N]N)cc1: CP(CC(=O)OC[N+](=O)[O-])c1ccc([N-]N)cc1, 172.2
CC(C)CNC(=O)[C](N)C#N: CC(C)CNC(=O)[C-](N)C#N, 209.9
CC(C)CNC(=O)C([NH])C#N: CC(C)CNC(=O)C([NH-])C#N, 227.4
CP([CH]C(=O)OC[N+](=O)[O-])c1ccc(NN)cc1: CP([CH-]C(=O)OC[N+](=O)[O-])c1ccc(NN)cc1, 253.8
CC(C)C[N]C(=O)C(N)C#N: CC(C)C[N-]C(=O)C(N)C#N, 328.1